Reaction enthalpies from bond strengths (calculated, gas phase, 298.15 K, bond dissociation enthalpies in kcal/mol, ±0.5 kcal/mol)

CC(Cl)c1ccc(N)cc1 + Cl -> NCl + CC(Cl)c1ccccc1: ΔH 33.3 kcal/mol
  broken: N-C in CC(Cl)c1ccc(N)cc1 104.6, Cl-H in Cl 103.0
  formed: N-Cl in NCl 61.3, C-H in CC(Cl)c1ccccc1 113.0

NC(F)C(=O)NCF + Br -> NBr + O=C(CF)NCF: ΔH 27.9 kcal/mol
  broken: N-C in NC(F)C(=O)NCF 87.9, Br-H in Br 87.2
  formed: N-Br in NBr 52.1, C-H in O=C(CF)NCF 95.1

COC(=O)C1CC(N(C)C)C(=O)O1 + Cl -> COC(=O)Cl + CN(C)C1CCOC1=O: ΔH 9.0 kcal/mol
  broken: C-C in COC(=O)C1CC(N(C)C)C(=O)O1 89.1, Cl-H in Cl 103.0
  formed: C-Cl in COC(=O)Cl 86.0, C-H in CN(C)C1CCOC1=O 97.1

Fc1ccc(C2CSCS2)cc1 + Cl -> Fc1ccc(C2(Cl)CSCS2)cc1 + [H][H]: ΔH 16.4 kcal/mol
  broken: C-H in Fc1ccc(C2CSCS2)cc1 81.9, Cl-H in Cl 103.0
  formed: C-Cl in Fc1ccc(C2(Cl)CSCS2)cc1 64.4, H-H in [H][H] 104.1